Reaction thermochemistry (calculated, isolated molecules, 298.15 K, from a machine-learned potential, ±0.03 eV)

{"reaction": "C#CCNC(=O)CBr + chlorine, ClCl ⇌ C#CCNC(=O)C(Cl)Br + hydrogen chloride, Cl", "type": "chlorination of a saturated carbon", "reaction_enthalpy_ev": -1.009}
{"reaction": "C#CCNC(=O)CC#N + chlorine, ClCl ⇌ C#CCNC(=O)C(Cl)C#N + hydrogen chloride, Cl", "type": "chlorination of a saturated carbon", "reaction_enthalpy_ev": -0.866}
{"reaction": "C#CCNC(=O)CC(=O)O + methane, C ⇌ C#CCNC=O + propionic acid, CCC(=O)O", "type": "exchange of groups with methane", "reaction_enthalpy_ev": 0.340}
{"reaction": "C#CCNC(=O)CC(C)=O + hydrogen, [H][H] ⇌ C=CCNC(=O)CC(C)=O", "type": "hydrogenation of the C#C bond to C=C", "reaction_enthalpy_ev": -1.836}
{"reaction": "C#CCNC(=O)CC(F)(F)F + water, O ⇌ aminomethylacetylene, C#CCN + O=C(O)CC(F)(F)F", "type": "hydrolysis of the C(=O)-N bond", "reaction_enthalpy_ev": 0.272}
{"reaction": "C#CCNC(=O)CC1CC1 + water, O ⇌ aminomethylacetylene, C#CCN + carboxymethylcyclopropane, O=C(O)CC1CC1", "type": "hydrolysis of the C(=O)-N bond", "reaction_enthalpy_ev": 0.228}
{"reaction": "C#CCNC(=O)CC=O + hydroxylamine, NO ⇌ C#CCNC(=O)CC=NO + water, O", "type": "oxime formation", "reaction_enthalpy_ev": -0.588}
{"reaction": "C#CCNC(=O)CCC + methane, C ⇌ C#CCNC(=O)CC + ethane, CC", "type": "exchange of groups with methane", "reaction_enthalpy_ev": 0.135}